One bond to hydrogen stretched or pressed, computed positions (Å) and forces (eV/Å, ±0.009). Atoms in the order of the SMILES, hydrogens last

molecule,bond,relaxed length (Å),length (Å),"force on H, away from its neighbour (eV/Å)",energy above the relaxed shape (eV)
CC(=O)NC[C@H](N=O)c1ccc(C#N)cc1,N4–H20,1.002,0.923,4.810,0.176
C#CCSCN,N6–H13,1.011,0.929,4.641,0.172
N=C(CCF)c1cccs1,C3–H13,1.092,0.960,6.393,0.371
N#CCCCc1ccc(F)cc1,C5–H17,1.092,0.961,6.256,0.357
O=C(O)C[C@H](O)[C@@H](O)[SiH3],C7–H15,1.092,1.201,-2.575,0.156
C=CCC[C@H](C)OC(=O)Cc1cccs1,C5–H23,1.089,1.001,3.717,0.149

CC(=O)NC[C@H](N=O)c1ccc(C#N)cc1

atom x y z Fx Fy Fz
C1 2.082 -2.152 3.620 0.030 -0.004 -0.040
C2 1.325 -1.197 2.733 -0.062 0.044 0.017
O3 0.233 -0.748 3.038 -0.006 -0.008 0.019
N4 1.931 -0.863 1.564 -3.907 2.259 1.305
C5 1.253 -0.012 0.613 -0.025 -0.026 0.039
C6 0.134 -0.734 -0.125 0.021 0.033 -0.023
N7 0.608 -1.826 -1.041 0.049 -0.007 -0.008
O8 1.810 -1.894 -1.147 -0.051 0.005 0.014
C9 -0.703 0.208 -0.947 -0.012 -0.013 0.023
C10 -0.241 0.676 -2.177 0.021 0.016 -0.021
C11 -0.987 1.587 -2.910 -0.021 -0.002 0.010
C12 -2.208 2.040 -2.408 0.018 -0.005 -0.022
C13 -2.983 2.983 -3.163 0.049 -0.059 0.044
N14 -3.605 3.743 -3.775 -0.044 0.053 -0.038
C15 -2.678 1.578 -1.178 -0.029 0.027 -0.011
C16 -1.926 0.664 -0.456 0.005 -0.028 0.043
H17 1.518 -3.079 3.693 -0.003 -0.001 0.000
H18 2.145 -1.721 4.616 -0.001 0.010 0.010
H19 3.084 -2.368 3.255 -0.021 0.002 0.004
H20 2.694 -1.309 1.299 3.995 -2.306 -1.362
H21 1.982 0.376 -0.095 0.008 -0.005 -0.002
H22 0.811 0.824 1.152 -0.012 0.017 0.003
H23 -0.506 -1.248 0.594 -0.015 -0.008 0.014
H24 0.704 0.326 -2.571 -0.005 0.000 0.001
H25 -0.634 1.945 -3.865 0.000 0.004 0.001
H26 -3.624 1.935 -0.799 0.009 -0.005 0.001
H27 -2.284 0.305 0.500 0.011 0.007 -0.021

C#CCSCN

atom x y z Fx Fy Fz
C1 0.762 -0.607 2.232 -0.002 0.006 0.000
C2 0.020 0.123 1.624 0.005 0.000 -0.003
C3 -0.891 0.994 0.890 -0.004 -0.009 0.012
S4 -0.300 1.511 -0.745 0.007 -0.002 0.002
C5 -0.256 -0.114 -1.590 -0.050 -0.080 0.013
N6 0.901 -0.947 -1.387 -3.707 -2.040 1.477
H7 1.419 -1.241 2.775 0.001 -0.004 0.000
H8 -1.048 1.916 1.448 0.000 0.005 -0.001
H9 -1.860 0.509 0.777 0.002 0.005 -0.003
H10 -1.152 -0.654 -1.292 -0.013 0.018 -0.010
H11 -0.347 0.129 -2.646 0.002 0.003 -0.009
H12 1.014 -1.154 -0.404 -0.082 -0.059 -0.021
H13 1.669 -0.501 -1.661 3.842 2.160 -1.457

N=C(CCF)c1cccs1

atom x y z Fx Fy Fz
N1 -0.747 -1.905 0.623 0.004 -0.003 0.005
C2 -0.169 -0.845 0.202 -0.016 -0.035 0.112
C3 1.203 -0.971 -0.403 0.126 -2.092 5.690
C4 1.701 -2.397 -0.412 0.007 -0.045 0.129
F5 2.970 -2.408 -0.986 -0.007 0.017 -0.011
C6 -0.734 0.513 0.257 0.017 -0.016 -0.019
C7 -0.158 1.681 -0.178 0.012 0.004 -0.006
C8 -0.984 2.816 0.027 0.004 0.000 -0.006
C9 -2.174 2.489 0.613 0.013 -0.007 -0.011
S10 -2.297 0.812 0.917 -0.016 -0.015 0.011
H11 -1.667 -1.702 1.012 -0.024 0.012 -0.001
H12 1.905 -0.346 0.154 -0.003 -0.049 0.111
H13 1.190 -0.633 -1.301 -0.105 2.232 -5.990
H14 1.782 -2.801 0.593 0.002 -0.014 -0.019
H15 1.058 -3.044 -1.002 0.000 0.003 -0.011
H16 0.822 1.725 -0.627 -0.010 -0.001 0.008
H17 -0.712 3.823 -0.247 0.001 0.000 0.001
H18 -2.985 3.143 0.881 -0.005 0.009 0.005

N#CCCCc1ccc(F)cc1

atom x y z Fx Fy Fz
N1 1.561 -3.118 -1.339 -0.012 0.020 -0.006
C2 0.582 -2.506 -1.402 0.026 -0.014 0.009
C3 -0.627 -1.686 -1.475 -0.005 -0.015 0.001
C4 -0.348 -0.314 -2.094 -0.115 0.077 -0.007
C5 0.722 0.479 -1.339 -5.195 2.885 0.390
C6 0.370 0.689 0.109 -0.102 0.065 0.039
C7 0.965 -0.078 1.111 -0.009 0.026 -0.069
C8 0.605 0.079 2.446 0.023 -0.021 0.024
C9 -0.360 1.015 2.764 -0.016 0.018 0.005
F10 -0.714 1.175 4.050 0.004 -0.003 0.003
C11 -0.973 1.798 1.801 0.011 0.002 -0.011
C12 -0.599 1.625 0.475 0.009 -0.017 -0.006
H13 -1.013 -1.572 -0.462 -0.006 -0.002 -0.005
H14 -1.374 -2.225 -2.056 0.002 0.010 0.006
H15 -1.285 0.245 -2.097 0.009 -0.030 -0.014
H16 -0.040 -0.440 -3.132 0.006 -0.003 -0.002
H17 1.562 0.016 -1.400 5.460 -3.029 -0.394
H18 0.851 1.443 -1.832 -0.082 0.042 0.009
H19 1.718 -0.809 0.845 0.005 -0.013 0.012
H20 1.062 -0.508 3.229 -0.005 0.004 -0.006
H21 -1.715 2.524 2.093 -0.010 0.003 0.012
H22 -1.067 2.234 -0.290 0.003 -0.001 0.010

O=C(O)C[C@H](O)[C@@H](O)[SiH3]

atom x y z Fx Fy Fz
O1 1.229 1.236 2.351 0.003 -0.003 0.004
C2 0.434 1.846 1.673 -0.012 -0.016 -0.032
O3 0.043 3.092 1.980 0.017 0.021 0.038
C4 -0.210 1.339 0.417 0.043 -0.008 0.019
C5 -0.069 -0.169 0.258 -0.111 0.065 0.031
O6 1.293 -0.565 0.245 -0.003 -0.002 -0.021
C7 -0.648 -0.647 -1.062 -2.188 0.600 -0.186
O8 -0.021 0.024 -2.163 -0.134 -0.016 0.058
Si9 -0.495 -2.525 -1.297 -0.091 0.023 -0.019
H10 0.528 3.344 2.777 -0.018 -0.005 -0.024
H11 0.262 1.841 -0.429 -0.003 0.002 -0.002
H12 -1.259 1.635 0.417 -0.013 0.001 0.001
H13 -0.600 -0.669 1.077 0.000 0.002 -0.012
H14 1.686 -0.230 1.060 -0.013 -0.004 -0.011
H15 -1.807 -0.336 -1.109 2.485 -0.665 0.123
H16 0.920 -0.166 -2.092 0.016 -0.009 0.022
H17 -1.414 -2.939 -2.374 0.008 -0.003 0.002
H18 -0.863 -3.229 -0.050 0.005 0.006 0.006
H19 0.886 -2.859 -1.684 0.009 0.008 0.001

C=CCC[C@H](C)OC(=O)Cc1cccs1

atom x y z Fx Fy Fz
C1 -2.196 -0.686 2.193 0.016 -0.023 0.028
C2 -2.557 0.012 1.118 -0.012 0.014 -0.033
C3 -1.781 0.049 -0.161 0.004 0.004 0.015
C4 -1.252 1.453 -0.454 -0.062 -0.071 0.000
C5 -0.407 1.555 -1.716 -1.325 -3.242 0.277
C6 -1.130 1.181 -2.989 -0.056 -0.060 -0.008
O7 0.715 0.642 -1.615 0.056 -0.089 0.006
C8 1.742 1.044 -0.855 -0.015 0.014 -0.018
O9 1.843 2.136 -0.355 -0.022 -0.010 -0.024
C10 2.733 -0.081 -0.660 0.026 0.005 0.025
C11 2.223 -1.007 0.405 -0.014 -0.017 -0.008
C12 2.144 -0.767 1.750 -0.008 -0.006 0.037
C13 1.557 -1.844 2.470 0.002 0.007 -0.037
C14 1.197 -2.880 1.655 0.019 0.015 0.003
S15 1.567 -2.546 0.018 -0.002 0.006 -0.004
H16 -2.786 -0.670 3.099 0.001 0.003 -0.002
H17 -1.296 -1.289 2.189 -0.015 0.010 -0.001
H18 -3.460 0.615 1.156 0.005 -0.001 0.000
H19 -2.423 -0.281 -0.982 0.003 0.000 0.008
H20 -0.947 -0.653 -0.099 -0.005 0.005 -0.006
H21 -2.086 2.154 -0.555 0.005 -0.004 0.004
H22 -0.654 1.797 0.391 0.013 0.006 0.005
H23 -0.035 2.482 -1.782 1.386 3.440 -0.255
H24 -1.446 0.140 -2.969 -0.001 0.016 -0.006
H25 -2.011 1.811 -3.109 0.010 -0.013 -0.002
H26 -0.481 1.325 -3.850 0.011 0.007 -0.005
H27 3.680 0.357 -0.355 -0.009 0.004 0.001
H28 2.870 -0.614 -1.599 -0.005 -0.006 -0.013
H29 2.488 0.152 2.201 0.003 0.001 -0.002
H30 1.410 -1.850 3.538 0.005 -0.002 0.008
H31 0.745 -3.818 1.929 -0.012 -0.013 0.004